# Bond strengths, computed (gas phase, 298.15 K, machine-learned potential, ±0.5 kcal/mol)

## N#Cc1ccc(COB(O)O)cc1

| bond | radicals formed | bond dissociation enthalpy (kcal/mol) |
| --- | --- | --- |
| C-H | N#Cc1ccc([CH]OB(O)O)cc1 + [H] | 82.5 |
| C-O | [CH2]c1ccc(C#N)cc1 + [O]B(O)O | 83.0 |
| C-C | N#Cc1cc[c]cc1 + [CH2]OB(O)O | 100.9 |
| C-H | N#Cc1c[c]c(COB(O)O)cc1 + [H] | 113.6 |
| C-H | N#Cc1[c]cc(COB(O)O)cc1 + [H] | 114.4 |
| O-H | N#Cc1ccc(COB([O])O)cc1 + [H] | 120.2 |
| C-C | [C]#N + OB(O)OCc1cc[c]cc1 | 133.9 |
| B-O | N#Cc1ccc(C[O])cc1 + O[B]O | 135.9 |
| B-O | N#Cc1ccc(CO[B]O)cc1 + [OH] | 148.6 |

## NCCOB(O)O

| bond | radicals formed | bond dissociation enthalpy (kcal/mol) |
| --- | --- | --- |
| C-C | [CH2]N + [CH2]OB(O)O | 81.5 |
| C-N | [NH2] + [CH2]COB(O)O | 87.0 |
| C-H | N[CH]COB(O)O + [H] | 90.8 |
| C-H | NC[CH]OB(O)O + [H] | 97.0 |
| C-O | [CH2]CN + [O]B(O)O | 97.9 |
| N-H | [NH]CCOB(O)O + [H] | 100.9 |
| O-H | NCCOB([O])O + [H] | 119.6 |
| B-O | NCC[O] + O[B]O | 135.9 |
| B-O | NCCO[B]O + [OH] | 149.5 |

## NCOB(O)O

| bond | radicals formed | bond dissociation enthalpy (kcal/mol) |
| --- | --- | --- |
| C-N | [NH2] + [CH2]OB(O)O | 90.4 |
| C-O | [CH2]N + [O]B(O)O | 95.9 |
| C-H | N[CH]OB(O)O + [H] | 96.5 |
| N-H | [NH]COB(O)O + [H] | 103.6 |
| O-H | NCOB([O])O + [H] | 119.9 |
| B-O | NC[O] + O[B]O | 136.4 |
| B-O | NCO[B]O + [OH] | 148.7 |

## Nc1ccc(COB(O)O)cc1

| bond | radicals formed | bond dissociation enthalpy (kcal/mol) |
| --- | --- | --- |
| C-O | [CH2]c1ccc(N)cc1 + [O]B(O)O | 83.4 |
| C-H | Nc1ccc([CH]OB(O)O)cc1 + [H] | 84.4 |
| N-H | [NH]c1ccc(COB(O)O)cc1 + [H] | 90.9 |
| C-C | Nc1cc[c]cc1 + [CH2]OB(O)O | 101.5 |
| C-N | [NH2] + OB(O)OCc1cc[c]cc1 | 104.3 |
| C-H | Nc1[c]cc(COB(O)O)cc1 + [H] | 113.1 |
| C-H | Nc1c[c]c(COB(O)O)cc1 + [H] | 113.3 |
| O-H | Nc1ccc(COB([O])O)cc1 + [H] | 119.8 |
| B-O | Nc1ccc(C[O])cc1 + O[B]O | 136.0 |
| B-O | Nc1ccc(CO[B]O)cc1 + [OH] | 148.5 |

## O=C(O)CCOB(O)O

| bond | radicals formed | bond dissociation enthalpy (kcal/mol) |
| --- | --- | --- |
| C-C | [CH2]C(=O)O + [CH2]OB(O)O | 84.4 |
| C-C | O=[C]O + [CH2]COB(O)O | 93.4 |
| C-H | O=C(O)[CH]COB(O)O + [H] | 95.9 |
| C-O | [CH2]CC(=O)O + [O]B(O)O | 96.7 |
| C-H | O=C(O)C[CH]OB(O)O + [H] | 97.4 |
| C-O | O=[C]CCOB(O)O + [OH] | 109.6 |
| O-H | [O]C(=O)CCOB(O)O + [H] | 109.8 |
| O-H | [O]B(O)OCCC(=O)O + [H] | 119.6 |
| B-O | [O]CCC(=O)O + O[B]O | 136.3 |
| B-O | O=C(O)CCO[B]O + [OH] | 148.9 |

## O=[N+]([O-])COB(O)O

| bond | radicals formed | bond dissociation enthalpy (kcal/mol) |
| --- | --- | --- |
| C-N | O=[N+][O-] + [CH2]OB(O)O | 60.2 |
| C-H | O=[N+]([O-])[CH]OB(O)O + [H] | 95.5 |
| C-O | [CH2][N+](=O)[O-] + [O]B(O)O | 97.8 |
| O-H | [O]B(O)OC[N+](=O)[O-] + [H] | 121.1 |
| B-O | [O]C[N+](=O)[O-] + O[B]O | 137.8 |
| B-O | O=[N+]([O-])CO[B]O + [OH] | 150.3 |